**Calculated bond strengths of CC(C)(C)C(O)Cl (isolated molecules, 298.15 K, machine-learned potential, ±0.4 kcal/mol)**

bond	radicals formed	bond dissociation enthalpy (kcal/mol)
C-C	[CH3] (methyl radical) + C[C](C)C(O)Cl	85.4
C-C	C[C](C)C (tert-butyl radical) + O[CH]Cl	85.7
C-O	CC(C)(C)[CH]Cl + [OH] (hydroxyl radical)	96.4
C-Cl	CC(C)(C)[CH]O + [Cl] (chlorine atom)	85.0
C-H	[CH2]C(C)(C)C(O)Cl + [H] (hydrogen atom)	102.9
C-H	CC(C)(C)[C](O)Cl + [H] (hydrogen atom)	95.0
O-H	CC(C)(C)C([O])Cl + [H] (hydrogen atom)	105.2